Computed conformers (gas phase, atoms numbered as in the SMILES, hydrogens last, ±0.4 kJ/mol)

NC(=O)N1CC[C@@H]2CC[C@@H]([N+](=O)[O-])[C@@]21NC[C@H]1CCCCS1:

conformer: shape, relative energy (kJ/mol)
- 1: H23-N1-C2-O3 -11°; N1-C2-N4-C5 -175°; C9-C10-N11-O12 47°; C10-C14-N15-C16 -178°; C14-N15-C16-C17 177°; C16 on C17 axial; hydrogen bond N1-H···N15 2.19 Å; hydrogen bond N15-H···O12 2.21 Å, 0.00
- 2: H23-N1-C2-O3 -10°; N1-C2-N4-C5 -178°; C9-C10-N11-O12 -128°; C10-C14-N15-C16 -179°; C14-N15-C16-C17 -85°; C16 on C17 equatorial; hydrogen bond N1-H···N15 2.16 Å; hydrogen bond N15-H···O13 2.13 Å, 1.01
- 3: H23-N1-C2-O3 152°; N1-C2-N4-C5 3°; C9-C10-N11-O12 59°; C10-C14-N15-C16 -172°; C14-N15-C16-C17 -172°; C16 on C17 equatorial; hydrogen bond N15-H···O12 2.13 Å, 7.61
- 4: H23-N1-C2-O3 13°; N1-C2-N4-C5 -4°; C9-C10-N11-O12 -111°; C10-C14-N15-C16 -177°; C14-N15-C16-C17 90°; C16 on C17 equatorial; hydrogen bond N15-H···O13 2.05 Å, 11.02
- 5: H23-N1-C2-O3 -11°; N1-C2-N4-C5 175°; C9-C10-N11-O12 57°; C10-C14-N15-C16 143°; C14-N15-C16-C17 68°; C16 on C17 equatorial; hydrogen bond N1-H···N15 2.10 Å; hydrogen bond N15-H···O12 2.07 Å, 12.10

NC(=O)N1CC[C@@H]2CC[C@@H]([N+](=O)[O-])[C@]21NC[C@@H]1CCCCS1:

- 1: H23-N1-C2-O3 -13°; N1-C2-N4-C5 175°; C9-C10-N11-O12 -148°; C10-C14-N15-C16 86°; C14-N15-C16-C17 87°; C16 on C17 equatorial; hydrogen bond N1-H···O12 1.94 Å, 0.00
- 2: H23-N1-C2-O3 17°; N1-C2-N4-C5 3°; C9-C10-N11-O12 85°; C10-C14-N15-C16 75°; C14-N15-C16-C17 -170°; C16 on C17 equatorial, 6.67
- 3: H23-N1-C2-O3 17°; N1-C2-N4-C5 3°; C9-C10-N11-O12 -93°; C10-C14-N15-C16 79°; C14-N15-C16-C17 -175°; C16 on C17 equatorial, 16.20
- 4: H23-N1-C2-O3 155°; N1-C2-N4-C5 5°; C9-C10-N11-O12 -91°; C10-C14-N15-C16 88°; C14-N15-C16-C17 -73°; C16 on C17 equatorial, 16.92

NC(=O)N1CC[C@@H]2CCCC[C@@H]21:

- 1: H13-N1-C2-O3 -17°; N1-C2-N4-C5 5°; C6 on C7 axial; N4 on C12 equatorial, 0.00
- 2: H13-N1-C2-O3 -150°; N1-C2-N4-C5 25°; C6 on C7 equatorial; N4 on C12 axial, 0.43
- 3: H13-N1-C2-O3 15°; N1-C2-N4-C5 9°, 11.98
- 4: H13-N1-C2-O3 152°; N1-C2-N4-C5 -168°, 13.52
- 5: H13-N1-C2-O3 -149°; N1-C2-N4-C5 14°, 13.95

NC(=O)N1CC[C@@H]2CCCC[C@H]21:

- 1: H13-N1-C2-O3 16°; N1-C2-N4-C5 -23°; C6 on C7 equatorial; N4 on C12 equatorial, 0.00
- 2: H13-N1-C2-O3 -16°; N1-C2-N4-C5 -26°; C6 on C7 equatorial; N4 on C12 equatorial, 4.36
- 3: H13-N1-C2-O3 150°; N1-C2-N4-C5 163°; C6 on C7 equatorial; N4 on C12 equatorial, 6.13
- 4: H13-N1-C2-O3 151°; N1-C2-N4-C5 -21°, 21.18
- 5: H13-N1-C2-O3 -16°; N1-C2-N4-C5 165°, 24.20

NC(=O)N1CC[C@@H]2CO[C@@H](NS(=O)(=O)[C@@H]3CCCOCC3)C[C@@H]21:

- 1: H24-N1-C2-O3 -16°; N1-C2-N4-C5 4°; O9-C10-N11-S12 -170°; C10-N11-S12-O13 16°; N11-S12-C15-C16 -62°; C6 on C7 axial; N11 on C10 axial; N4 on C23 equatorial, 0.00
- 2: H24-N1-C2-O3 155°; N1-C2-N4-C5 -5°; O9-C10-N11-S12 -149°; C10-N11-S12-O13 -6°; N11-S12-C15-C16 -170°; C6 on C7 axial; N11 on C10 axial; N4 on C23 equatorial, 15.96
- 3: H24-N1-C2-O3 -14°; N1-C2-N4-C5 1°; O9-C10-N11-S12 -88°; C10-N11-S12-O13 11°; N11-S12-C15-C16 70°, 16.72
- 4: H24-N1-C2-O3 18°; N1-C2-N4-C5 1°; O9-C10-N11-S12 -88°; C10-N11-S12-O13 17°; N11-S12-C15-C16 63°, 17.72
- 5: H24-N1-C2-O3 -16°; N1-C2-N4-C5 15°; O9-C10-N11-S12 -73°; C10-N11-S12-O13 -171°; N11-S12-C15-C16 180°, 19.16

NC(=O)N1CC[C@@H]2CO[C@@H](NS(=O)(=O)[C@H]3CCCOCC3)C[C@@H]21:

- 1: H24-N1-C2-O3 -16°; N1-C2-N4-C5 6°; O9-C10-N11-S12 -85°; C10-N11-S12-O13 -156°; N11-S12-C15-C16 66°; C6 on C7 axial; N11 on C10 axial; N4 on C23 equatorial, 0.00
- 2: H24-N1-C2-O3 16°; N1-C2-N4-C5 -8°; O9-C10-N11-S12 -58°; C10-N11-S12-O13 70°; N11-S12-C15-C16 176°; C6 on C7 axial; N11 on C10 axial; N4 on C23 equatorial, 11.36
- 3: H24-N1-C2-O3 12°; N1-C2-N4-C5 -171°; O9-C10-N11-S12 173°; C10-N11-S12-O13 -61°; N11-S12-C15-C16 67°; C6 on C7 axial; N11 on C10 axial; N4 on C23 equatorial; hydrogen bond N1-H···O13 2.27 Å, 16.76
- 4: H24-N1-C2-O3 147°; N1-C2-N4-C5 -173°; O9-C10-N11-S12 -114°; C10-N11-S12-O13 -146°; N11-S12-C15-C16 173°; C6 on C7 axial; N11 on C10 axial; N4 on C23 equatorial, 16.98
- 5: H24-N1-C2-O3 -16°; N1-C2-N4-C5 8°; O9-C10-N11-S12 -103°; C10-N11-S12-O13 -12°; N11-S12-C15-C16 -179°; C6 on C7 axial; N11 on C10 axial; N4 on C23 equatorial, 17.71